Conformers (computed, gas phase, atoms numbered as in the SMILES, hydrogens last, from a machine-learned potential, ±0.004 eV)

CC(=O)c1nc(CN)c(/N=C/[C@@]2(C(C)=O)CC[C@@H]3NCC[C@@H]3C2)[nH]1

| conformer | shape | energy above the lowest (eV) |
| --- | --- | --- |
| 1 | C1-C2-C4-N5 -2°; N5-C6-C7-N8 -101°; C6-C7-N8-H30 176°; C6-C9-N10-C11 -29°; N10-C11-C12-C13 -94°; C11 on C12 axial; C13 on C12 equatorial; N19 on C18 axial; C21 on C22 equatorial | 0.000 |
| 2 | C1-C2-C4-N5 1°; N5-C6-C7-N8 58°; C6-C7-N8-H30 59°; C6-C9-N10-C11 -163°; N10-C11-C12-C13 113°; C11 on C12 axial; C13 on C12 equatorial; N19 on C18 axial; C21 on C22 equatorial | 0.085 |
| 3 | C1-C2-C4-N5 3°; N5-C6-C7-N8 -44°; C6-C7-N8-H30 170°; C6-C9-N10-C11 40°; N10-C11-C12-C13 119°; C11 on C12 axial; C13 on C12 equatorial; N19 on C18 axial; C21 on C22 equatorial | 0.122 |
| 4 | C1-C2-C4-N5 2°; N5-C6-C7-N8 -102°; C6-C7-N8-H30 177°; C6-C9-N10-C11 -30°; N10-C11-C12-C13 -97°; C11 on C12 equatorial; C13 on C12 axial; N19 on C18 equatorial; C21 on C22 axial | 0.127 |
| 5 | C1-C2-C4-N5 1°; N5-C6-C7-N8 79°; C6-C7-N8-H30 -59°; C6-C9-N10-C11 40°; N10-C11-C12-C13 -135° | 0.205 |

CC(=O)c1nc(CN)c(/N=C/[C@@]2(C(C)=O)CC[C@@H]3NCC[C@H]3C2)[nH]1

| conformer | shape | energy above the lowest (eV) |
| --- | --- | --- |
| 1 | C1-C2-C4-N5 1°; N5-C6-C7-N8 102°; C6-C7-N8-H30 -176°; C6-C9-N10-C11 29°; N10-C11-C12-C13 102°; C11 on C12 equatorial; C13 on C12 axial; N19 on C18 equatorial; C21 on C22 equatorial | 0.000 |
| 2 | C1-C2-C4-N5 -2°; N5-C6-C7-N8 101°; C6-C7-N8-H30 -56°; C6-C9-N10-C11 31°; N10-C11-C12-C13 8°; C11 on C12 equatorial; C13 on C12 axial; N19 on C18 equatorial; C21 on C22 equatorial | 0.026 |
| 3 | C1-C2-C4-N5 -1°; N5-C6-C7-N8 -38°; C6-C7-N8-H30 -61°; C6-C9-N10-C11 36°; N10-C11-C12-C13 5°; C11 on C12 equatorial; C13 on C12 axial; N19 on C18 equatorial; C21 on C22 equatorial | 0.102 |
| 4 | C1-C2-C4-N5 0°; N5-C6-C7-N8 37°; C6-C7-N8-H30 -163°; C6-C9-N10-C11 -32°; N10-C11-C12-C13 110°; C11 on C12 equatorial; C13 on C12 axial; N19 on C18 equatorial; C21 on C22 equatorial | 0.110 |
| 5 | C1-C2-C4-N5 1°; N5-C6-C7-N8 88°; C6-C7-N8-H30 56°; C6-C9-N10-C11 24°; N10-C11-C12-C13 -110°; C11 on C12 equatorial; C13 on C12 axial; N19 on C18 equatorial; C21 on C22 equatorial | 0.169 |

CC(=O)c1nc(CN)c(/N=C/[C@@]2(C(C)=O)CC[C@H]3NCC[C@H]3C2)[nH]1

| conformer | shape | energy above the lowest (eV) |
| --- | --- | --- |
| 1 | C1-C2-C4-N5 -2°; N5-C6-C7-N8 -101°; C6-C7-N8-H30 176°; C6-C9-N10-C11 -31°; N10-C11-C12-C13 -105° | 0.000 |
| 2 | C1-C2-C4-N5 -1°; N5-C6-C7-N8 40°; C6-C7-N8-H30 61°; C6-C9-N10-C11 -39°; N10-C11-C12-C13 -113°; C11 on C12 equatorial; C13 on C12 axial; N19 on C18 axial; C21 on C22 equatorial | 0.010 |
| 3 | C1-C2-C4-N5 2°; N5-C6-C7-N8 81°; C6-C7-N8-H30 -65°; C6-C9-N10-C11 38°; N10-C11-C12-C13 108°; C11 on C12 equatorial; C13 on C12 axial; N19 on C18 axial; C21 on C22 equatorial | 0.023 |
| 4 | C1-C2-C4-N5 1°; N5-C6-C7-N8 101°; C6-C7-N8-H30 -56°; C6-C9-N10-C11 30°; N10-C11-C12-C13 21° | 0.026 |
| 5 | C1-C2-C4-N5 1°; N5-C6-C7-N8 -102°; C6-C7-N8-H30 174°; C6-C9-N10-C11 -28°; N10-C11-C12-C13 107° | 0.030 |

CC(=O)c1nc(CN)c(/N=C\[C@@]2(C(C)=O)CC[C@@H]3NCC[C@H]3C2)[nH]1

| conformer | shape | energy above the lowest (eV) |
| --- | --- | --- |
| 1 | C1-C2-C4-N5 -1°; N5-C6-C7-N8 -52°; C6-C7-N8-H30 -57°; C6-C9-N10-C11 -84°; N10-C11-C12-C13 74°; C11 on C12 equatorial; C13 on C12 axial; N19 on C18 equatorial; C21 on C22 equatorial; hydrogen bond N8-H···O15 2.15 Å | 0.000 |
| 2 | C1-C2-C4-N5 1°; N5-C6-C7-N8 -50°; C6-C7-N8-H30 169°; C6-C9-N10-C11 163°; N10-C11-C12-C13 74°; C11 on C12 equatorial; C13 on C12 axial; N19 on C18 equatorial; C21 on C22 equatorial; hydrogen bond N24-H···O15 1.86 Å | 0.001 |
| 3 | C1-C2-C4-N5 1°; N5-C6-C7-N8 58°; C6-C7-N8-H30 -56°; C6-C9-N10-C11 -113°; N10-C11-C12-C13 29°; C11 on C12 equatorial; C13 on C12 axial; N19 on C18 equatorial; C21 on C22 equatorial | 0.014 |
| 4 | C1-C2-C4-N5 0°; N5-C6-C7-N8 -147°; C6-C7-N8-H30 60°; C6-C9-N10-C11 68°; N10-C11-C12-C13 12°; C11 on C12 equatorial; C13 on C12 axial; N19 on C18 equatorial; C21 on C22 equatorial | 0.026 |
| 5 | C1-C2-C4-N5 -2°; N5-C6-C7-N8 58°; C6-C7-N8-H30 -53°; C6-C9-N10-C11 -88°; N10-C11-C12-C13 -39°; C11 on C12 equatorial; C13 on C12 axial; N19 on C18 equatorial; C21 on C22 equatorial | 0.086 |